Calculated enthalpies of isomers (gas phase, 298.15 K)

C9H9ClF3N3O (±0.012 eV)

{"isomer": "CN(C)c1nc(/C=N/O)cc(C(F)(F)F)c1Cl", "delta_h_relative_to_the_lowest_isomer_listed_ev": 0.000}
{"isomer": "CN(C)c1nc(/C=N\\O)cc(C(F)(F)F)c1Cl", "delta_h_relative_to_the_lowest_isomer_listed_ev": 0.070}

C10H22NP (±0.02 eV)

{"isomer": "C[P@@](CC(C)(C)C)[C@H]1CCCN1", "delta_h_relative_to_the_lowest_isomer_listed_ev": 0.000}
{"isomer": "CNC1(P(C)C)CCCCCC1", "delta_h_relative_to_the_lowest_isomer_listed_ev": 0.267}
{"isomer": "CN(/C=C/P(C)C)CC(C)(C)C", "delta_h_relative_to_the_lowest_isomer_listed_ev": 0.389}

C11H11ClO2 (±0.01 eV)

{"isomer": "O=C(/C=C(\\O)c1ccccc1)CCCl", "delta_h_relative_to_the_lowest_isomer_listed_ev": 0.000}
{"isomer": "O=C(/C=C(/O)c1ccccc1)CCCl", "delta_h_relative_to_the_lowest_isomer_listed_ev": 0.562}

C5H7F2NOS (±0.02 eV)

{"isomer": "CS/C=N/C(=O)CC(F)F", "delta_h_relative_to_the_lowest_isomer_listed_ev": 0.000}
{"isomer": "CSCC(=O)/N=C/C(F)F", "delta_h_relative_to_the_lowest_isomer_listed_ev": 0.467}
{"isomer": "O/N=C/CS[C@@]1(F)C[C@H]1F", "delta_h_relative_to_the_lowest_isomer_listed_ev": 2.910}

C7H8N2O2 (±0.02 eV)

{"isomer": "CC(=O)Nc1ccc(O)nc1", "delta_h_relative_to_the_lowest_isomer_listed_ev": 0.000}
{"isomer": "COC(=O)c1ccc(N)nc1", "delta_h_relative_to_the_lowest_isomer_listed_ev": 0.124}
{"isomer": "NC(=O)c1ccc(CO)cn1", "delta_h_relative_to_the_lowest_isomer_listed_ev": 0.187}

C8H15NOS (±0.009 eV)

{"isomer": "C=C[C@@H](N/C=C/CC)[S@](C)=O", "delta_h_relative_to_the_lowest_isomer_listed_ev": 0.000}
{"isomer": "C=C[C@@H](N/C=C/CC)[S@@](C)=O", "delta_h_relative_to_the_lowest_isomer_listed_ev": 0.040}
{"isomer": "C=C[C@@H](N/C=C\\CC)[S@](C)=O", "delta_h_relative_to_the_lowest_isomer_listed_ev": 0.043}
{"isomer": "C=C[C@@H](N/C=C\\CC)[S@@](C)=O", "delta_h_relative_to_the_lowest_isomer_listed_ev": 0.067}

C6H11NS (±0.008 eV)

{"isomer": "C1CC[C@@H]2N[C@@H]2SC1", "delta_h_relative_to_the_lowest_isomer_listed_ev": 0.000}
{"isomer": "C1CC[C@@H]2N[C@H]2SC1", "delta_h_relative_to_the_lowest_isomer_listed_ev": 0.485}

C12H20S (±0.01 eV)

{"isomer": "C#C[C@@H]1C[C@@H](SC)C[C@H]1C(C)(C)C", "delta_h_relative_to_the_lowest_isomer_listed_ev": 0.000}
{"isomer": "C#C[C@@H]1C[C@H](SC)C[C@H]1C(C)(C)C", "delta_h_relative_to_the_lowest_isomer_listed_ev": 0.004}
{"isomer": "C#C[C@@H]1C[C@@H](SC)C[C@@H]1C(C)(C)C", "delta_h_relative_to_the_lowest_isomer_listed_ev": 0.075}
{"isomer": "C#C[C@@H]1C[C@H](SC)C[C@@H]1C(C)(C)C", "delta_h_relative_to_the_lowest_isomer_listed_ev": 0.106}